## Calculated isomers (isolated molecules, 298.15 K)

### C7H10OS (±0.008 eV)

isomer: enthalpy above the lowest of these (eV)
- C=CCCC(=O)/C=C\S: 0.000
- C=CCCC(=O)/C=C/S: 0.083

### C13H16F6N2O2S (±0.015 eV)

- N#C[C@H]1[C@H](S(=O)(=O)C2CCCCC2)[C@@H](N)C1(C(F)(F)F)C(F)(F)F: 0.000
- N#C[C@H]1[C@H](S(=O)(=O)C2CCCCC2)[C@H](N)C1(C(F)(F)F)C(F)(F)F: 0.117
- N#C[C@H]1[C@@H](S(=O)(=O)C2CCCCC2)[C@H](N)C1(C(F)(F)F)C(F)(F)F: 0.212
- N#C[C@H]1[C@@H](S(=O)(=O)C2CCCCC2)[C@@H](N)C1(C(F)(F)F)C(F)(F)F: 0.348

### C6H6O3 (±0.008 eV)

- CC(=O)O/C=C\C=C=O: 0.000
- CC(=O)O/C=C/C=C=O: 0.086

### C6H12O3SSi (±0.02 eV)

- C[S@](=O)C(=O)C(=O)[Si](C)(C)C: 0.000
- C=C(CO/C=C/[SiH3])S(C)(=O)=O: 1.479
- C=C[C@H](O/C=C/[SiH3])S(C)(=O)=O: 1.507

### C19H27NOS (±0.014 eV)

- CS[C@H]1CCC[C@H]2C[C@H](Nc3ccccc3)C[C@H](C=O)[C@H]2C1: 0.000
- CS[C@H]1CCC[C@H]2C[C@H](Nc3ccccc3)C[C@H](C=O)[C@@H]2C1: 0.024
- CS[C@H]1CCC[C@H]2C[C@@H](Nc3ccccc3)C[C@H](C=O)[C@H]2C1: 0.031
- CS[C@H]1CCC[C@H]2C[C@@H](Nc3ccccc3)C[C@H](C=O)[C@@H]2C1: 0.068

### C18H29BO2 (±0.013 eV)

- C[C@H](c1ccccc1)[C@@H]1[C@H](B(O)O)CCC[C@H]1C(C)(C)C: 0.000
- C[C@H](c1ccccc1)[C@H]1[C@@H](C(C)(C)C)CCC[C@@H]1B(O)O: 0.180
- C[C@H](c1ccccc1)[C@H]1[C@H](B(O)O)CCC[C@H]1C(C)(C)C: 0.215
- C[C@H](c1ccccc1)[C@H]1[C@@H](B(O)O)CCC[C@H]1C(C)(C)C: 0.216

### C15H18O (±0.011 eV)

- C=CO[C@H](/C=C/c1ccc(C)cc1)C1CC1: 0.000
- C=CO[C@H](/C=C\c1ccc(C)cc1)C1CC1: 0.055

### C11H8N2O2S2 (±0.03 eV)

- NS(=O)(=O)c1cc2ccccc2c2scnc12: 0.000
- O=C(O)[C@H](C#Cc1cnc2scnc2c1)CS: 1.586